Tautomeric equilibria, calculated (gas phase, 298.15 K, ±2 kJ/mol)

{"tautomer_a": "CC(CCCl)OC(=O)C=CO", "tautomer_b": "CC(CCCl)OC(=O)CC=O", "delta_h_a_to_b_kj_per_mol": 15.2, "delta_g_a_to_b_kj_per_mol": 9.2, "b_at_equilibrium": 2}
{"tautomer_a": "CC(CCCl)OC(=O)C=[N+]([O-])O", "tautomer_b": "CC(CCCl)OC(=O)C[N+](=O)[O-]", "delta_h_a_to_b_kj_per_mol": -28.3, "delta_g_a_to_b_kj_per_mol": -31.1, "b_at_equilibrium": ">99"}
{"tautomer_a": "CC(CCCl)OC(O)=C[N+](=O)[O-]", "tautomer_b": "CC(CCCl)OC(=O)C[N+](=O)[O-]", "delta_h_a_to_b_kj_per_mol": -44.0, "delta_g_a_to_b_kj_per_mol": -47.1, "b_at_equilibrium": ">99"}
{"tautomer_a": "CC(CCCl)OC(O)=C=[N+]([O-])O", "tautomer_b": "CC(CCCl)OC(=O)C[N+](=O)[O-]", "delta_h_a_to_b_kj_per_mol": -243.1, "delta_g_a_to_b_kj_per_mol": -242.6, "b_at_equilibrium": ">99"}
{"tautomer_a": "CC(CCF)OC(O)=Cc1ccc([N+](=O)[O-])cc1", "tautomer_b": "CC(CCF)OC(=O)Cc1ccc([N+](=O)[O-])cc1", "delta_h_a_to_b_kj_per_mol": -88.2, "delta_g_a_to_b_kj_per_mol": -88.9, "b_at_equilibrium": ">99"}
{"tautomer_a": "CC(CCF)OC(=O)C=C1C=CNC=C1", "tautomer_b": "CC(CCF)OC(=O)Cc1ccncc1", "delta_h_a_to_b_kj_per_mol": -44.5, "delta_g_a_to_b_kj_per_mol": -43.6, "b_at_equilibrium": ">99"}
{"tautomer_a": "CC(CCF)OC(O)=Cc1ccncc1", "tautomer_b": "CC(CCF)OC(=O)Cc1ccncc1", "delta_h_a_to_b_kj_per_mol": -89.6, "delta_g_a_to_b_kj_per_mol": -89.4, "b_at_equilibrium": ">99"}
{"tautomer_a": "CC(CCO)OC(O)=Cc1cccs1", "tautomer_b": "CC(CCO)OC(=O)Cc1cccs1", "delta_h_a_to_b_kj_per_mol": -91.9, "delta_g_a_to_b_kj_per_mol": -94.3, "b_at_equilibrium": ">99"}
{"tautomer_a": "CC(CCc1ccccc1)OC(O)=CBr", "tautomer_b": "CC(CCc1ccccc1)OC(=O)CBr", "delta_h_a_to_b_kj_per_mol": -104.6, "delta_g_a_to_b_kj_per_mol": -103.1, "b_at_equilibrium": ">99"}
{"tautomer_a": "CC(CCl)OC(O)=CN", "tautomer_b": "CC(CCl)OC(=O)CN", "delta_h_a_to_b_kj_per_mol": -103.8, "delta_g_a_to_b_kj_per_mol": -106.2, "b_at_equilibrium": ">99"}
{"tautomer_a": "CC(CCl)OC(O)C=N", "tautomer_b": "CC(CCl)OC(=O)CN", "delta_h_a_to_b_kj_per_mol": -89.6, "delta_g_a_to_b_kj_per_mol": -93.0, "b_at_equilibrium": ">99"}
{"tautomer_a": "CC(CCl)OC(O)=COc1ccccc1", "tautomer_b": "CC(CCl)OC(=O)COc1ccccc1", "delta_h_a_to_b_kj_per_mol": -102.8, "delta_g_a_to_b_kj_per_mol": -101.4, "b_at_equilibrium": ">99"}